Computed positions (Å), relaxed molecules. Atoms in no particular order

atom	x (Å)	y (Å)	z (Å)
H1	2.931	0.897	-0.767
H2	-1.519	-0.950	2.036
H3	2.763	-1.435	-2.036
C4	-1.587	0.583	0.684
H5	-2.287	0.878	-0.100
C6	1.364	-0.596	-1.085
O7	1.840	-1.610	-1.851
H8	0.989	2.126	0.707
H9	-3.027	-0.608	1.528
H10	-0.529	-1.474	-0.787
C11	0.903	1.192	0.179
H12	-1.555	1.400	1.411
C13	-0.221	0.413	0.123
N14	0.075	-0.680	-0.669
C15	1.924	0.555	-0.597
N16	-2.067	-0.693	1.224

Bonds of each atom but hydrogen, with their lengths:
C4: H5 1.092, H12 1.094, C13 1.486, N16 1.466
C6: O7 1.357, N14 1.357, C15 1.370
O7: H3 0.957, C6 1.357
C11: H8 1.076, C13 1.369, C15 1.432
C13: C4 1.486, C11 1.369, N14 1.382
N14: C6 1.357, H10 1.005, C13 1.382
C15: H1 1.077, C6 1.370, C11 1.432
N16: H2 1.013, C4 1.466, H9 1.011

Aromatic bonds: C6:N14, C6:C15, C11:C13, C11:C15, C13:N14

SMILES: NCc1ccc(O)[nH]1

Atoms in the order of the SMILES: N16, C4, C13, C11, C15, C6, O7, N14

---

atom	x (Å)	y (Å)	z (Å)
H1	1.070	1.635	-1.782
H2	-2.524	-0.353	-1.152
H3	1.093	-1.640	-1.746
O4	0.674	-0.939	1.457
O5	-1.096	-0.241	3.061
P6	-0.592	-0.070	-2.598
C7	-0.621	1.279	1.040
H8	1.550	0.286	3.887
H9	-1.164	-1.345	-0.580
C10	0.785	-1.282	-2.727
H11	2.000	1.279	2.469
H12	0.450	-2.124	-3.334
H13	1.635	-0.823	-3.231
C14	-0.194	1.240	-0.196
H15	-1.380	1.951	1.415
C16	0.218	1.071	-1.419
S17	-0.010	0.088	2.186
C18	1.192	0.976	3.127
H19	0.712	1.834	3.592
C20	-1.694	-0.986	-1.462
H21	-2.105	-1.835	-2.008

Bonds of each atom but hydrogen, with their lengths:
O4: S17 1.433
O5: S17 1.433
P6: C10 1.839, C16 1.830, C20 1.829
C7: C14 1.308, H15 1.081, S17 1.762
C10: H3 1.089, P6 1.839, H12 1.091, H13 1.090
C14: C7 1.308, C16 1.302
C16: H1 1.084, P6 1.830, C14 1.302
S17: O4 1.433, O5 1.433, C7 1.762, C18 1.766
C18: H8 1.087, H11 1.085, S17 1.766, H19 1.088
C20: H2 1.089, P6 1.829, H9 1.090, H21 1.090

Double bonds: O4=S17, O5=S17, C7=C14, C14=C16

SMILES: CP(C)C=C=CS(C)(=O)=O

Atoms in the order of the SMILES: C10, P6, C20, C16, C14, C7, S17, C18, O4, O5

---

atom	x (Å)	y (Å)	z (Å)
C1	0.296	0.659	-0.953
H2	-0.701	-2.100	1.589
H3	3.663	-0.022	2.022
H4	1.954	1.958	-1.060
C5	2.259	0.777	0.678
H6	1.441	2.607	1.445
O7	-0.693	0.528	-3.200
C8	-3.714	-0.419	-0.134
C9	-1.558	-1.641	1.117
C10	1.780	0.925	-0.738
H11	3.356	0.330	-2.155
H12	-4.944	-1.525	1.233
O13	-0.033	-0.531	-0.261
H14	1.927	1.447	2.688
H15	-2.262	0.519	-1.414
H16	-3.013	-2.618	2.339
H17	0.451	1.185	1.755
H18	3.890	-0.510	0.260
C19	2.392	0.000	-1.783
O20	1.468	0.032	-2.889
C21	3.325	0.042	0.997
C22	-2.852	-1.922	1.529
C23	1.479	1.546	1.702
H24	2.461	-1.025	-1.421
C25	-2.420	-0.132	-0.568
C26	-1.349	-0.743	0.073
C27	-3.937	-1.307	0.909
H28	-0.361	1.477	-0.661
H29	-4.549	0.050	-0.634
C30	0.245	0.417	-2.466

Bonds of each atom but hydrogen, with their lengths:
C1: C10 1.523, O13 1.415, H28 1.089, C30 1.533
C5: C10 1.502, C21 1.334, C23 1.499
O7: C30 1.196
C8: C25 1.395, C27 1.388, H29 1.080
C9: H2 1.081, C22 1.387, C26 1.393
C10: C1 1.523, H4 1.096, C5 1.502, C19 1.524
O13: C1 1.415, C26 1.374
C19: C10 1.524, H11 1.085, O20 1.442, H24 1.089
O20: C19 1.442, C30 1.350
C21: H3 1.081, C5 1.334, H18 1.080
C22: C9 1.387, H16 1.080, C27 1.393
C23: C5 1.499, H6 1.092, H14 1.088, H17 1.091
C25: C8 1.395, H15 1.079, C26 1.390
C26: C9 1.393, O13 1.374, C25 1.390
C27: C8 1.388, H12 1.080, C22 1.393
C30: C1 1.533, O7 1.196, O20 1.350

Double bonds: C5=C21, O7=C30
Aromatic bonds: C8:C25, C8:C27, C9:C22, C9:C26, C22:C27, C25:C26

SMILES: C=C(C)[C@H]1COC(=O)[C@H]1Oc1ccccc1

Atoms in the order of the SMILES: C21, C5, C23, C10, C19, O20, C30, O7, C1, O13, C26, C25, C8, C27, C22, C9

---

atom	x (Å)	y (Å)	z (Å)
H1	1.549	0.938	-0.015
C2	2.245	-0.337	-1.529
H3	-0.612	0.666	1.111
H4	3.651	1.195	-1.062
F5	-3.192	0.091	3.785
H6	2.039	-1.201	-2.152
C7	3.543	0.361	-1.762
C8	-3.070	-0.585	1.558
O9	3.675	0.800	-3.109
H10	-2.249	-1.759	0.054
C11	-2.093	-0.897	0.693
C12	-3.038	0.552	2.511
C13	1.338	0.065	-0.626
H14	2.929	1.370	-3.303
C15	0.075	-0.606	-0.403
C16	-0.835	-0.205	0.506
H17	4.378	-0.320	-1.603
H18	-2.131	1.150	2.485
H19	-0.136	-1.478	-1.014
H20	-3.973	-1.180	1.601
F21	-4.090	1.384	2.275

Bonds of each atom but hydrogen, with their lengths:
C2: H6 1.085, C7 1.492, C13 1.342
F5: C12 1.364
C7: C2 1.492, H4 1.094, O9 1.423, H17 1.089
C8: C11 1.342, C12 1.484, H20 1.082
O9: C7 1.423, H14 0.959
C11: C8 1.342, H10 1.084, C16 1.448
C12: F5 1.364, C8 1.484, H18 1.087, F21 1.362
C13: H1 1.086, C2 1.342, C15 1.447
C15: C13 1.447, C16 1.347, H19 1.085
C16: H3 1.084, C11 1.448, C15 1.347
F21: C12 1.362

Double bonds: C2=C13, C8=C11, C15=C16

C2=C13 E: C7 and C15 on opposite sides
C15=C16 E: C13 and C11 on opposite sides
C11=C8 Z: C16 and C12 on the same side

SMILES: OC/C=C/C=C/C=C\C(F)F

Atoms in the order of the SMILES: O9, C7, C2, C13, C15, C16, C11, C8, C12, F5, F21

---

atom	x (Å)	y (Å)	z (Å)
C1	-0.629	1.202	2.653
H2	-0.962	0.170	2.838
C3	0.216	1.408	1.420
C4	0.564	-2.024	-0.720
O5	1.198	-1.539	0.183
H6	0.407	-3.113	-0.776
H7	1.197	0.953	1.574
O8	0.381	0.994	-0.887
C9	-0.086	-1.253	-1.842
H10	0.125	-1.754	-2.786
H11	0.364	2.470	1.231
O12	-0.911	2.097	3.408
O13	0.742	0.633	-3.034
C14	0.352	0.181	-2.003
O15	-1.407	0.123	0.196
C16	-0.385	0.746	0.218
H17	-1.163	-1.294	-1.674

Bonds of each atom but hydrogen, with their lengths:
C1: H2 1.100, C3 1.509, O12 1.204
C3: C1 1.509, H7 1.092, H11 1.089, C16 1.498
C4: O5 1.205, H6 1.102, C9 1.509
O5: C4 1.205
O8: C14 1.381, C16 1.367
C9: C4 1.509, H10 1.089, C14 1.508, H17 1.091
O12: C1 1.204
O13: C14 1.191
C14: O8 1.381, C9 1.508, O13 1.191
O15: C16 1.197
C16: C3 1.498, O8 1.367, O15 1.197

Double bonds: C1=O12, C4=O5, O13=C14, O15=C16

SMILES: O=CCC(=O)OC(=O)CC=O

Atoms in the order of the SMILES: O12, C1, C3, C16, O15, O8, C14, O13, C9, C4, O5

---

atom	x (Å)	y (Å)	z (Å)
H1	-2.268	2.091	0.634
C2	-1.374	1.636	0.214
F3	0.137	3.510	1.802
F4	1.432	2.522	0.390
C5	-0.259	-0.336	-0.557
H6	1.586	-2.360	-0.056
C7	0.275	-0.085	0.859
C8	-1.635	0.323	-0.517
C9	1.091	-2.431	-1.030
F10	1.544	2.025	2.482
C11	-0.347	1.259	1.302
C12	0.692	2.329	1.492
C13	-0.284	-1.800	-0.964
H14	-0.891	-2.364	-0.250
H15	1.363	-0.069	0.904
H16	-0.068	-0.879	1.524
H17	-0.756	-1.899	-1.943
H18	1.000	-3.490	-1.285
H19	2.716	-2.125	-2.065
O20	1.840	-1.739	-2.021
H21	0.364	0.215	-1.266
H22	-0.834	1.157	2.272
H23	-2.070	0.466	-1.506
H24	-0.931	2.354	-0.477
H25	-2.321	-0.304	0.062

Bonds of each atom but hydrogen, with their lengths:
C2: H1 1.088, C8 1.525, C11 1.543, H24 1.091
F3: C12 1.341
F4: C12 1.341
C5: C7 1.534, C8 1.526, C13 1.520, H21 1.093
C7: C5 1.534, C11 1.546, H15 1.089, H16 1.091
C8: C2 1.525, C5 1.526, H23 1.090, H25 1.095
C9: H6 1.095, C13 1.514, H18 1.093, O20 1.422
F10: C12 1.341
C11: C2 1.543, C7 1.546, C12 1.504, H22 1.090
C12: F3 1.341, F4 1.341, F10 1.341, C11 1.504
C13: C5 1.520, C9 1.514, H14 1.094, H17 1.091
O20: C9 1.422, H19 0.958

C11 [C@H]: H22, C12, C7 anticlockwise seen from C2

SMILES: OCC[C@H]1CC[C@H](C(F)(F)F)C1

Atoms in the order of the SMILES: O20, C9, C13, C5, C8, C2, C11, C12, F3, F4, F10, C7